Conformers of NC(=O)N1CS[C@](O)(/C=C/c2nncc3c2CCN3)C1, calculated (gas phase, atoms numbered as in the SMILES, hydrogens last, ±0.4 kJ/mol)

conformer	shape	energy above the lowest (kJ/mol)
1	H21-N1-C2-O3 -9°; N1-C2-N4-C5 50°; S6-C7-O8-H25 83°; S6-C7-C9-C10 124°; C9-C10-C11-N12 0°; hydrogen bond O8-H···O3 1.92 Å	0.00
2	H21-N1-C2-O3 -15°; N1-C2-N4-C5 169°; S6-C7-O8-H25 43°; S6-C7-C9-C10 117°; C9-C10-C11-N12 -1°	12.04
3	H21-N1-C2-O3 14°; N1-C2-N4-C5 -15°; S6-C7-O8-H25 -53°; S6-C7-C9-C10 132°; C9-C10-C11-N12 7°	14.07
4	H21-N1-C2-O3 16°; N1-C2-N4-C5 -19°; S6-C7-O8-H25 -94°; S6-C7-C9-C10 -114°; C9-C10-C11-N12 7°	15.79
5	H21-N1-C2-O3 14°; N1-C2-N4-C5 -18°; S6-C7-O8-H25 -64°; S6-C7-C9-C10 -18°; C9-C10-C11-N12 -8°	19.13